Vibrations (calculated, isolated molecules, harmonic)

**CC(=O)c1ccc2c(C(=O)O)c[nH]c2c1, C11H9NO3**

Harmonic vibrations (cm^-1): 50, 59, 80, 112, 160, 179, 196, 241, 288, 305, 352, 426, 426, 469, 488, 518, 543, 565, 594, 631, 631, 655, 681, 758, 762, 791, 808, 842, 872, 910, 919, 985, 990, 1028, 1046, 1075, 1123, 1148, 1185, 1224, 1264, 1281, 1313, 1345, 1382, 1392, 1412, 1459, 1478, 1482, 1488, 1541, 1580, 1616, 1672, 1741, 1792, 3048, 3119, 3166, 3203, 3203, 3223, 3273, 3682, 3782
Zero-point energy: 114.4 kcal/mol
Entropy at 298.15 K (vibrations below 60 cm^-1 counted as 60): 468.9 J/(mol K)
Rotational constants (GHz): 1.646, 0.319, 0.268

**C#C[C@@H]1C[C@H]1/C=C\S(C)(=O)=O, C8H10O2S**

Harmonic vibrations (cm^-1): 20, 51, 96, 126, 168, 207, 224, 263, 283, 315, 349, 427, 482, 484, 511, 548, 614, 627, 667, 708, 730, 812, 814, 873, 896, 952, 977, 978, 992, 1040, 1080, 1113, 1123, 1152, 1174, 1220, 1261, 1321, 1353, 1372, 1383, 1436, 1460, 1464, 1494, 1670, 2178, 3056, 3134, 3152, 3161, 3172, 3173, 3209, 3220, 3253, 3463
Zero-point energy: 102.2 kcal/mol
Entropy at 298.15 K (vibrations below 60 cm^-1 counted as 60): 446.2 J/(mol K)
Rotational constants (GHz): 1.875, 0.544, 0.480

**O=C(Cc1ccccc1)c1cccc2ccncc12, C17H13NO**

Harmonic vibrations (cm^-1): 13, 19, 31, 89, 93, 168, 170, 173, 232, 284, 357, 372, 388, 409, 442, 472, 481, 501, 518, 545, 573, 605, 628, 654, 707, 712, 731, 763, 774, 806, 816, 844, 854, 858, 860, 926, 933, 945, 953, 988, 990, 990, 998, 1007, 1019, 1050, 1056, 1081, 1098, 1129, 1168, 1175, 1192, 1200, 1216, 1229, 1243, 1281, 1296, 1311, 1333, 1344, 1364, 1405, 1425, 1473, 1474, 1481, 1489, 1531, 1532, 1619, 1630, 1633, 1652, 1663, 1744, 3072, 3133, 3172, 3174, 3180, 3182, 3189, 3191, 3198, 3198, 3204, 3206, 3210
Zero-point energy: 159.4 kcal/mol
Entropy at 298.15 K (vibrations below 60 cm^-1 counted as 60): 507.4 J/(mol K)
Rotational constants (GHz): 0.573, 0.292, 0.272

**C=C(C)Cc1cccc(-c2ccc(F)cc2)c1, C16H15F**

Harmonic vibrations (cm^-1): 18, 46, 50, 70, 81, 111, 179, 195, 238, 268, 303, 325, 376, 397, 412, 425, 444, 456, 486, 528, 562, 570, 629, 652, 695, 714, 733, 746, 798, 830, 833, 843, 855, 890, 912, 924, 925, 938, 963, 980, 993, 995, 1016, 1033, 1042, 1065, 1070, 1113, 1114, 1178, 1184, 1197, 1208, 1266, 1290, 1304, 1312, 1320, 1328, 1347, 1350, 1414, 1429, 1451, 1471, 1481, 1491, 1502, 1520, 1557, 1628, 1641, 1653, 1659, 1706, 3028, 3032, 3083, 3089, 3129, 3140, 3168, 3173, 3183, 3189, 3191, 3200, 3215, 3216, 3229
Zero-point energy: 164.4 kcal/mol
Entropy at 298.15 K (vibrations below 60 cm^-1 counted as 60): 516.5 J/(mol K)
Rotational constants (GHz): 0.887, 0.231, 0.193

**NCN1C=CNC=C1, C5H9N3**

Harmonic vibrations (cm^-1): 51, 126, 197, 262, 396, 446, 462, 476, 594, 645, 666, 728, 749, 799, 879, 889, 894, 911, 972, 1027, 1056, 1105, 1119, 1172, 1231, 1232, 1350, 1369, 1390, 1408, 1455, 1466, 1498, 1672, 1694, 1758, 3068, 3121, 3206, 3209, 3233, 3234, 3500, 3577, 3584
Zero-point energy: 91.3 kcal/mol
Entropy at 298.15 K (vibrations below 60 cm^-1 counted as 60): 358.3 J/(mol K)
Rotational constants (GHz): 4.182, 1.631, 1.390

**CO/C(CCc1ccccc1)=N/CC=O, C12H15NO2**

Harmonic vibrations (cm^-1): 18, 32, 52, 66, 94, 102, 126, 131, 197, 214, 258, 303, 338, 359, 391, 411, 469, 499, 510, 562, 625, 630, 701, 711, 722, 764, 780, 816, 860, 920, 947, 958, 988, 1005, 1017, 1020, 1050, 1059, 1067, 1088, 1108, 1118, 1171, 1180, 1185, 1198, 1221, 1228, 1238, 1257, 1308, 1328, 1340, 1349, 1367, 1385, 1399, 1459, 1477, 1488, 1490, 1494, 1501, 1509, 1533, 1632, 1653, 1740, 1782, 2948, 3028, 3054, 3054, 3071, 3080, 3104, 3129, 3132, 3163, 3167, 3167, 3188, 3197, 3211
Zero-point energy: 156.8 kcal/mol
Entropy at 298.15 K (vibrations below 60 cm^-1 counted as 60): 513.2 J/(mol K)
Rotational constants (GHz): 0.818, 0.507, 0.409